## Calculated conformers of CC(=O)N[C@H]1C[C@H](S(C)(=O)=O)[C@@H](P(C)C)[C@@H](Oc2cnccn2)C1 (isolated molecules, atoms numbered as in the SMILES, hydrogens last, ±0.4 kJ/mol)

conformer: shape | energy above the lowest (kJ/mol)
- 1: C1-C2-N4-C5 -180°; C2-N4-C5-C6 80°; C6-C7-S8-C9 -66°; C7-C12-P13-C14 -163°; C12-C16-O17-C18 -77° | 0.0
- 2: C1-C2-N4-C5 180°; C2-N4-C5-C6 154°; C6-C7-S8-C9 -82°; C7-C12-P13-C14 -158°; C12-C16-O17-C18 -80°; N4 on C5 equatorial; S8 on C7 axial; P13 on C12 axial; O17 on C16 equatorial | 2.4
- 3: C1-C2-N4-C5 -175°; C2-N4-C5-C6 84°; C6-C7-S8-C9 -79°; C7-C12-P13-C14 163°; C12-C16-O17-C18 -153°; N4 on C5 axial; S8 on C7 equatorial; P13 on C12 equatorial; O17 on C16 axial | 4.0
- 4: C1-C2-N4-C5 -177°; C2-N4-C5-C6 -61°; C6-C7-S8-C9 166°; C7-C12-P13-C14 -144°; C12-C16-O17-C18 -158°; N4 on C5 equatorial; S8 on C7 axial; P13 on C12 axial; O17 on C16 equatorial | 7.8
- 5: C1-C2-N4-C5 -178°; C2-N4-C5-C6 77°; C6-C7-S8-C9 52°; C7-C12-P13-C14 -100°; C12-C16-O17-C18 -169°; N4 on C5 axial; S8 on C7 equatorial; P13 on C12 equatorial; O17 on C16 axial | 10.1